A distorted molecule, calculated positions (Å), displacements from the relaxed shape (Å), forces (eV/Å, ±0.009) and work on the way back, half of force times distance (eV). Atoms in the order of the SMILES, hydrogens last

**CP(C)[C@@H](O)/C=C\S(C)(=O)=O**

atom x y z dx dy dz Fx Fy Fz work
C1 -2.09 -2.67 0.09 -0.03 -0.06 -0.02 0.67 3.19 -1.13 0.09
P2 -0.21 -2.34 0.18 0.05 -0.02 -0.02 -1.35 1.21 0.71 0.05
C3 -0.20 -1.48 1.89 -0.04 0.04 0.04 3.08 -0.89 -0.58 0.09
C4 -0.14 -0.69 -0.89 0.05 0.10 0.01 -2.52 -3.79 -2.05 0.26
O5 -1.12 0.23 -0.67 0.01 0.01 -0.06 0.38 2.31 4.12 0.11
C6 1.24 -0.37 -0.96 0.01 -0.01 0.04 2.21 0.68 -1.29 0.02
C7 1.86 0.75 -0.56 -0.01 0.01 0.03 3.01 -0.17 -1.16 0.03
S8 1.29 2.18 0.28 0.07 0.06 -0.01 -5.42 -3.89 -1.09 0.30
C9 0.39 3.12 -0.95 -0.01 0.02 -0.02 0.13 -0.16 2.18 0.02
O10 2.37 2.88 0.73 0.02 0.02 -0.04 3.41 2.44 1.50 -0.03
O11 0.27 1.67 1.23 0.04 0.00 -0.01 0.99 0.95 -0.66 -0.02
H12 -2.69 -1.70 0.30 -0.07 0.00 0.00 1.01 -1.49 -0.34 0.04
H13 -2.36 -3.05 -0.89 -0.04 -0.05 -0.01 0.00 -0.06 0.03 0.00
H14 -2.29 -3.36 0.83 0.04 0.00 -0.02 -0.54 -1.48 1.43 0.03
H15 0.90 -1.07 2.03 0.07 0.01 0.03 -2.28 -0.67 -0.19 0.09
H16 -0.33 -2.29 2.62 -0.04 0.01 0.01 -0.15 0.52 -0.16 0.00
H17 -0.91 -0.69 1.99 0.01 0.07 -0.01 -0.45 0.34 0.13 -0.01
H18 -0.44 -1.18 -1.93 0.03 0.00 -0.05 0.75 0.90 1.84 0.03
H19 -0.96 0.67 0.34 -0.07 0.04 0.10 -0.27 -1.42 -3.71 0.20
H20 1.88 -1.11 -1.58 0.02 0.00 -0.10 -1.04 1.17 1.37 0.08
H21 2.97 0.85 -0.86 0.04 -0.01 -0.09 -1.93 0.00 0.74 0.07
H22 -0.39 2.53 -1.36 0.04 0.01 -0.03 -0.72 -0.43 0.03 0.02
H23 1.08 3.36 -1.70 -0.03 -0.02 -0.01 1.06 0.80 -1.05 0.02
H24 0.06 3.97 -0.33 0.02 -0.01 0.07 -0.05 -0.06 -0.68 0.02

Sum of the work: 1.52 eV. Energy above the relaxed shape: 1.57 eV